Calculated enthalpies of isomers (isolated molecules, 298.15 K)

**C15H24N5O2PS (±1 kcal/mol)**

isomer	enthalpy above the lowest of these (kcal/mol)
CP(C)CC(C)(C)N1CC[C@H](OCc2nc3nnncc3s2)OC1	4.9
CO[C@]12CCC[C@H]1[C@@H](/N=N/c1nc(CN)cnc1P(C)C)OCS2	0.0
C[P@](CC#CS(=O)(=O)[C@]12CCCCCC[C@H]1CNC2)n1ncnn1	30.2

**C14H17NO4S (±0.3 kcal/mol)**

isomer	enthalpy above the lowest of these (kcal/mol)
O=C(O)[C@H]1COC[C@]2(COc3cccnc3)SCC[C@H]12	0.0
O=C(O)[C@H]1COC[C@@]2(COc3cccnc3)SCC[C@H]12	3.6
O=C(O)[C@H]1COC[C@]2(COc3cccnc3)SCC[C@@H]12	5.2
O=C(O)[C@H]1COC[C@@]2(COc3cccnc3)SCC[C@@H]12	0.2